Reaction enthalpies from bond strengths, calculated (gas phase, 298.15 K, bond dissociation enthalpies in kJ/mol, ±1.9 kJ/mol):

FC(F)(F)CCCl + ammonia (N) → NCCl + CC(F)(F)F
Broken: C-C in FC(F)(F)CCCl 378, N-H in ammonia (N) 449
Formed: C-N in NCCl 372, C-H in CC(F)(F)F 444
ΔH = 827 - 816 = 11 kJ/mol